**Computed vibrations of COc1ccc2nc(S)[nH]c2c1, C8H8N2OS (isolated molecules, harmonic)**

Vibrational wavenumbers, cm⁻¹: 76, 102, 139, 158, 198, 254, 258, 287, 365, 378, 398, 435, 441, 510, 548, 632, 638, 685, 760, 776, 818, 831, 851, 909, 963, 968, 985, 1076, 1129, 1174, 1183, 1208, 1238, 1248, 1297, 1339, 1368, 1423, 1476, 1492, 1506, 1513, 1520, 1552, 1636, 1677, 2726, 3016, 3082, 3157, 3201, 3216, 3221, 3676
Zero-point energy: 93.9 kcal/mol
Entropy at 298.15 K (vibrations below 60 cm^-1 counted as 60): 424.6 J/(mol K)
Rotational constants (GHz): 2.540, 0.412, 0.355